# Bond dissociation enthalpies (calculated, gas phase, 298.15 K, machine-learned potential, ±0.02 eV)

## COC(=O)c1cc(N)ccn1

| bond | radicals formed | bond dissociation enthalpy (eV) |
| --- | --- | --- |
| C-O | methyl radical, [CH3] + Nc1ccnc(C([O])=O)c1 | 3.774 |
| N-H | COC(=O)c1cc([NH])ccn1 + hydrogen atom, [H] | 4.191 |
| C-H | [CH2]OC(=O)c1cc(N)ccn1 + hydrogen atom, [H] | 4.291 |
| C-O | methoxy radical, C[O] + Nc1ccnc([C]=O)c1 | 4.348 |
| C-C | CO[C]=O + Nc1c[c]ncc1 | 4.359 |
| C-N | COC(=O)c1c[c]ccn1 + amino radical, [NH2] | 4.629 |
| C-H | COC(=O)c1cc(N)c[c]n1 + hydrogen atom, [H] | 4.658 |
| C-H | COC(=O)c1cc(N)[c]cn1 + hydrogen atom, [H] | 4.946 |
| C-H | COC(=O)c1[c]c(N)ccn1 + hydrogen atom, [H] | 5.003 |

## COC(=O)c1cc(OC(C)=O)ccn1

| bond | radicals formed | bond dissociation enthalpy (eV) |
| --- | --- | --- |
| C-O | COC(=O)c1cc([O])ccn1 + acetyl radical, C[C]=O | 3.577 |
| C-O | methyl radical, [CH3] + CC(=O)Oc1ccnc(C([O])=O)c1 | 3.805 |
| C-C | COC(=O)c1cc(O[C]=O)ccn1 + methyl radical, [CH3] | 4.068 |
| C-H | [CH2]C(=O)Oc1ccnc(C(=O)OC)c1 + hydrogen atom, [H] | 4.271 |
| C-H | [CH2]OC(=O)c1cc(OC(C)=O)ccn1 + hydrogen atom, [H] | 4.299 |
| C-O | COC(=O)c1c[c]ccn1 + CC([O])=O | 4.327 |
| C-C | CO[C]=O + CC(=O)Oc1c[c]ncc1 | 4.355 |
| C-O | methoxy radical, C[O] + CC(=O)Oc1ccnc([C]=O)c1 | 4.368 |
| C-H | COC(=O)c1cc(OC(C)=O)c[c]n1 + hydrogen atom, [H] | 4.680 |
| C-H | COC(=O)c1cc(OC(C)=O)[c]cn1 + hydrogen atom, [H] | 4.943 |
| C-H | COC(=O)c1[c]c(OC(C)=O)ccn1 + hydrogen atom, [H] | 5.037 |

## COC(=O)c1cc(OC)ccn1

| bond | radicals formed | bond dissociation enthalpy (eV) |
| --- | --- | --- |
| C-O | COC(=O)c1cc([O])ccn1 + methyl radical, [CH3] | 3.191 |
| C-O | methyl radical, [CH3] + COc1ccnc(C([O])=O)c1 | 3.791 |
| C-H | [CH2]Oc1ccnc(C(=O)OC)c1 + hydrogen atom, [H] | 4.287 |
| C-H | [CH2]OC(=O)c1cc(OC)ccn1 + hydrogen atom, [H] | 4.296 |
| C-C | CO[C]=O + COc1c[c]ncc1 | 4.351 |
| C-O | methoxy radical, C[O] + COc1ccnc([C]=O)c1 | 4.358 |
| C-O | COC(=O)c1c[c]ccn1 + methoxy radical, C[O] | 4.503 |
| C-H | COC(=O)c1cc(OC)c[c]n1 + hydrogen atom, [H] | 4.673 |
| C-H | COC(=O)c1cc(OC)[c]cn1 + hydrogen atom, [H] | 4.948 |
| C-H | COC(=O)c1[c]c(OC)ccn1 + hydrogen atom, [H] | 4.978 |